Enthalpies of homolysis of SC1CCC(c2ccncc2)C1 (computed, isolated molecules, 298.15 K, ±0.02 eV):

bond  radicals formed              enthalpy of homolysis (eV)
C-S   [SH] + [CH]1CCC(c2ccncc2)C1  3.113
C-C   SC1C[CH]CC1 + [c]1ccncc1     4.314
S-H   [S]C1CCC(c2ccncc2)C1 + [H]   3.787
C-H   S[C]1CCC(c2ccncc2)C1 + [H]   3.977
C-H   SC1[CH]CC(c2ccncc2)C1 + [H]  4.155
C-H   SC1C[CH]C(c2ccncc2)C1 + [H]  4.195
C-H   SC1CC[C](c2ccncc2)C1 + [H]   3.629
C-H   SC1CCC(c2[c]cncc2)C1 + [H]   4.897
C-H   SC1CCC(c2c[c]ncc2)C1 + [H]   4.643
C-H   SC1[CH]C(c2ccncc2)CC1 + [H]  4.127